## Electron affinities of radicals, computed (isolated molecules, 298.15 K, ±1.8 kJ/mol)

| radical | anion | electron affinity (kJ/mol) |
| --- | --- | --- |
| [CH2]S(=O)CB(O)O | [CH2-]S(=O)CB(O)O | 210.0 |
| CS(=O)[CH]B(O)O | CS(=O)[CH-]B(O)O | 213.4 |
| CS(=O)CB([O])O | CS(=O)CB([O-])O | 350.9 |
| [CH2]S(=O)(=O)c1c(Br)cccc1-c1ccccc1 | [CH2-]S(=O)(=O)c1c(Br)cccc1-c1ccccc1 | 245.3 |